# Geometry and vibrations (calculated, isolated molecules, Å, at the energy minimum)

## CC(=O)[C@@H](O)CC(=O)CC1CC1, C9H14O3

Harmonic vibrations (cm^-1): 27, 34, 40, 67, 90, 150, 161, 210, 259, 275, 327, 361, 385, 420, 476, 514, 568, 588, 614, 712, 741, 777, 807, 833, 844, 901, 923, 968, 971, 997, 1018, 1051, 1060, 1078, 1083, 1121, 1135, 1200, 1203, 1214, 1232, 1234, 1263, 1289, 1309, 1341, 1396, 1398, 1416, 1435, 1449, 1468, 1475, 1479, 1482, 1520, 1746, 1765, 3044, 3046, 3053, 3054, 3111, 3114, 3126, 3145, 3151, 3169, 3172, 3233, 3246, 3751
Zero-point energy: 137.7 kcal/mol
Entropy at 298.15 K (vibrations below 60 cm^-1 counted as 60): 476.4 J/(mol K)
Rotational constants (GHz): 1.598, 0.603, 0.521

26
CC(=O)[C@@H](O)CC(=O)CC1CC1 C9H14O3
C -0.531 -0.801 0.700
C 2.599 -0.403 0.272
O -2.981 -0.362 -0.977
H 2.957 0.369 -0.391
H -2.248 0.112 1.544
H -2.426 -1.151 -0.991
C -2.144 0.679 -0.528
H 3.788 0.357 1.995
C 1.681 0.003 1.386
H 3.236 -1.369 2.171
H -2.345 0.909 -3.277
C -1.081 1.084 -1.556
C 3.092 -0.411 1.694
H -1.176 -0.377 -3.090
O -0.604 -1.587 -0.228
H 2.403 -1.356 -0.197
H 0.141 -0.670 2.734
C -1.318 0.699 -2.987
H 0.890 -1.956 1.760
H -2.788 1.555 -0.411
C 0.540 -0.925 1.750
H -0.945 1.240 1.178
H -0.612 1.224 -3.622
O -0.107 1.711 -1.197
C -1.483 0.369 0.807
H 1.462 1.059 1.458

## S/C=C\C=N/Cl, C3H4ClNS

Harmonic vibrations (cm^-1): 25, 141, 142, 202, 324, 488, 524, 630, 685, 741, 760, 921, 963, 989, 1110, 1229, 1333, 1385, 1592, 1647, 2732, 3125, 3202, 3226
Zero-point energy: 40.2 kcal/mol
Entropy at 298.15 K (vibrations below 60 cm^-1 counted as 60): 355.6 J/(mol K)
Rotational constants (GHz): 10.137, 0.855, 0.789

10
S/C=C\C=N/Cl C3H4ClNS
Cl 2.392 -1.368 -1.780
H -0.259 -1.635 0.548
C -0.561 1.032 0.275
S -1.720 0.457 1.450
H 1.013 0.718 -1.064
N 1.243 -2.028 -0.660
H -2.293 1.642 1.664
C 0.337 0.258 -0.360
H -0.591 2.092 0.072
C 0.438 -1.168 -0.145

## CSc1nccc(Br)n1, C5H5BrN2S

Harmonic vibrations (cm^-1): 83, 126, 144, 162, 188, 265, 310, 379, 433, 468, 607, 685, 744, 782, 808, 831, 984, 990, 997, 1002, 1104, 1172, 1211, 1246, 1348, 1374, 1438, 1468, 1481, 1569, 1599, 3063, 3160, 3167, 3183, 3240
Zero-point energy: 59.8 kcal/mol
Entropy at 298.15 K (vibrations below 60 cm^-1 counted as 60): 398.1 J/(mol K)
Rotational constants (GHz): 1.806, 0.554, 0.425

14
CSc1nccc(Br)n1 C5H5BrN2S
H 0.288 0.894 -2.681
C 0.731 -0.008 0.072
C 0.867 1.619 -2.118
H 1.543 2.153 -2.781
Br -3.242 -0.326 0.181
S 1.921 0.797 -0.917
C -1.008 -1.281 1.647
H 0.199 2.319 -1.626
H -1.715 -1.793 2.278
C 0.365 -1.349 1.852
N -0.566 0.133 -0.224
N 1.247 -0.721 1.079
H 0.772 -1.930 2.669
C -1.403 -0.506 0.570

## C1CC[C@@H](CN[C@@]23CCCC[C@@H]2CCC3)OC1, C15H27NO

Harmonic vibrations (cm^-1): 6, 44, 65, 77, 110, 142, 176, 188, 207, 251, 284, 301, 327, 345, 366, 391, 439, 460, 460, 473, 490, 540, 551, 588, 604, 654, 700, 741, 785, 803, 822, 837, 852, 862, 877, 886, 900, 932, 935, 942, 952, 965, 993, 1018, 1030, 1048, 1054, 1058, 1067, 1076, 1101, 1104, 1114, 1136, 1138, 1149, 1162, 1176, 1196, 1205, 1216, 1238, 1241, 1257, 1270, 1284, 1292, 1294, 1306, 1314, 1322, 1326, 1330, 1346, 1360, 1364, 1371, 1378, 1382, 1386, 1388, 1392, 1396, 1402, 1415, 1418, 1470, 1479, 1481, 1487, 1490, 1492, 1497, 1499, 1500, 1510, 1513, 1524, 1527, 2973, 2986, 2990, 3022, 3022, 3025, 3028, 3031, 3035, 3035, 3037, 3037, 3052, 3063, 3065, 3069, 3076, 3078, 3080, 3082, 3086, 3089, 3091, 3093, 3102, 3111, 3520
Zero-point energy: 256.2 kcal/mol
Entropy at 298.15 K (vibrations below 60 cm^-1 counted as 60): 523.8 J/(mol K)
Rotational constants (GHz): 0.984, 0.258, 0.232

44
C1CC[C@@H](CN[C@@]23CCCC[C@@H]2CCC3)OC1 C15H27NO
C -1.332 2.428 1.319
O -1.102 -1.173 -2.018
C 0.876 2.451 0.256
H -1.995 -3.317 -3.383
H -2.607 -3.637 -0.410
H 2.883 2.215 -0.433
C -0.565 -3.301 -0.991
H -3.596 -3.333 -2.644
H 2.546 2.669 2.564
H 3.038 0.073 1.044
H 0.597 1.021 2.607
H 2.582 3.764 0.344
H 0.776 -0.578 1.935
H -1.964 -4.885 -1.466
C -1.972 -3.810 -1.284
C -0.563 -1.786 -0.854
H -1.590 2.259 2.364
C 2.936 2.117 1.704
H 0.586 2.702 -0.772
C -1.069 1.096 0.591
C 2.571 0.644 1.850
H -1.492 1.112 -0.416
H -2.173 2.955 0.872
H -1.190 -1.510 0.005
H 0.107 -3.574 -1.810
H -0.171 -3.749 -0.076
H -0.199 4.255 0.831
H -2.779 -1.001 -3.119
C 1.059 0.466 1.785
H 1.284 -1.661 0.216
H 0.448 3.350 2.181
N 0.986 0.212 -0.660
H 1.436 -1.597 -1.527
H 4.020 2.244 1.720
C 0.843 -1.231 -0.685
H -1.511 0.251 1.119
C -0.025 3.246 1.203
C 0.466 0.980 0.471
C -2.552 -3.061 -2.479
H 2.953 0.250 2.794
C 2.374 2.693 0.407
H 0.588 0.585 -1.513
C -2.444 -1.564 -2.250
H -3.062 -1.272 -1.390

## C1CC[C@@H](CN[C@@]23CCCC[C@H]2CCC3)OC1, C15H27NO

Harmonic vibrations (cm^-1): 19, 44, 61, 104, 121, 138, 179, 213, 235, 246, 271, 305, 326, 336, 362, 370, 436, 442, 461, 474, 485, 527, 550, 604, 628, 659, 751, 783, 797, 822, 833, 845, 857, 867, 873, 892, 897, 914, 933, 941, 951, 981, 987, 1002, 1018, 1028, 1055, 1070, 1073, 1078, 1100, 1108, 1113, 1132, 1135, 1150, 1162, 1167, 1194, 1209, 1211, 1230, 1244, 1246, 1262, 1285, 1288, 1293, 1294, 1305, 1319, 1324, 1333, 1340, 1352, 1366, 1372, 1374, 1379, 1382, 1387, 1389, 1400, 1409, 1412, 1418, 1480, 1480, 1487, 1487, 1489, 1494, 1497, 1500, 1504, 1509, 1511, 1519, 1531, 2956, 2973, 2976, 2987, 3011, 3019, 3025, 3033, 3035, 3036, 3040, 3040, 3042, 3053, 3061, 3068, 3070, 3080, 3081, 3086, 3087, 3088, 3096, 3098, 3104, 3112, 3522
Zero-point energy: 256.2 kcal/mol
Entropy at 298.15 K (vibrations below 60 cm^-1 counted as 60): 520.1 J/(mol K)
Rotational constants (GHz): 0.757, 0.299, 0.264

44
C1CC[C@@H](CN[C@@]23CCCC[C@H]2CCC3)OC1 C15H27NO
H -0.589 -1.798 1.916
H 0.038 2.312 0.321
H 2.156 0.686 -2.310
H 3.842 -1.082 0.597
H 5.308 -0.105 0.507
C 2.401 0.358 -1.297
H -3.599 -1.773 -1.716
H 2.280 2.354 -0.514
H -2.203 -3.175 -0.278
C -1.851 -2.173 -0.535
H 1.905 -0.600 -1.132
O 2.181 1.004 1.034
C 0.333 1.489 -0.344
H -2.186 -2.174 2.524
C 3.583 0.940 1.235
H -1.615 1.935 1.643
C -2.093 0.961 1.542
C 1.843 1.366 -0.303
C -2.151 -0.254 -2.179
H 3.724 0.702 2.288
C -1.614 -1.428 1.975
C 4.230 -0.095 0.335
H -3.173 1.121 1.568
H 4.301 -0.561 -1.779
H -0.691 0.242 3.052
H 4.022 1.928 1.043
H -2.366 -0.012 3.483
C -2.178 -1.192 0.574
H -3.516 0.710 -0.812
H -0.769 -2.225 -0.665
C -1.725 0.239 0.240
H 4.398 1.152 -1.406
H -2.241 -2.357 -2.658
H -2.168 1.725 -1.284
C -1.666 -0.029 2.650
H -1.088 -0.200 -2.425
C -2.443 0.702 -1.021
H -3.271 -1.139 0.664
C 3.909 0.216 -1.122
C -2.513 -1.699 -1.831
H 0.193 -0.114 0.843
N -0.274 0.217 0.007
H -2.705 0.060 -3.066
H 0.042 1.767 -1.360

## C1CC[C@@H](CN[C@]23CCCC[C@H]2CCC3)OC1, C15H27NO

Harmonic vibrations (cm^-1): 15, 35, 58, 105, 118, 142, 170, 177, 215, 232, 248, 289, 330, 336, 357, 368, 436, 447, 465, 474, 490, 514, 578, 591, 616, 658, 720, 781, 794, 803, 824, 844, 848, 864, 872, 896, 916, 921, 928, 937, 945, 984, 1007, 1020, 1028, 1049, 1054, 1060, 1068, 1078, 1091, 1104, 1130, 1137, 1146, 1154, 1155, 1175, 1191, 1208, 1210, 1236, 1241, 1256, 1265, 1281, 1289, 1292, 1305, 1312, 1324, 1325, 1336, 1342, 1347, 1362, 1370, 1371, 1376, 1385, 1386, 1396, 1398, 1403, 1417, 1424, 1480, 1482, 1488, 1489, 1490, 1493, 1498, 1498, 1506, 1509, 1510, 1520, 1524, 2929, 2973, 2983, 2992, 3019, 3023, 3023, 3028, 3028, 3032, 3036, 3036, 3055, 3065, 3067, 3072, 3075, 3081, 3083, 3086, 3088, 3090, 3093, 3101, 3104, 3113, 3480
Zero-point energy: 256.0 kcal/mol
Entropy at 298.15 K (vibrations below 60 cm^-1 counted as 60): 525.0 J/(mol K)
Rotational constants (GHz): 0.975, 0.234, 0.208

44
C1CC[C@@H](CN[C@]23CCCC[C@H]2CCC3)OC1 C15H27NO
C 1.518 2.870 2.181
C 1.667 1.739 1.154
C -0.619 2.082 0.165
O -1.846 -3.041 -0.078
H 0.624 2.333 4.117
C 1.379 3.023 -1.017
H 0.189 -2.789 0.058
C 0.010 2.374 -1.192
H -1.357 -1.437 -2.181
H -2.559 -3.722 -2.594
H 0.119 1.439 -1.745
H -1.587 -5.193 -2.647
C 0.249 1.155 1.024
H -0.646 3.025 -1.773
H 2.514 1.229 -0.744
H -0.377 -3.186 -3.640
H -1.187 -1.232 1.474
H 1.317 3.816 1.678
H -1.316 1.087 2.574
C -1.654 -4.196 -2.208
H -1.701 -0.415 0.001
C -0.879 -0.970 0.455
H -2.672 -4.845 -0.406
H 1.078 -0.678 0.863
C 2.295 2.138 -0.177
C -0.437 -3.349 -2.564
C -1.769 -4.313 -0.699
C -0.692 -2.253 -0.330
N 0.334 -0.166 0.400
H 0.394 -1.423 -1.977
H 2.285 0.955 1.609
C -0.504 -2.020 -1.821
H -0.764 3.021 0.705
H 1.840 3.210 -1.988
H -1.612 1.646 0.046
H 0.203 0.300 2.993
H 1.256 3.999 -0.539
H -0.437 3.250 3.076
H 2.437 3.006 2.749
H 0.471 -3.883 -2.270
C 0.323 2.470 3.080
C -0.232 1.165 2.484
H -0.903 -4.859 -0.302
H 3.249 2.639 0.004